**Calculated dissociation curves of CSSCCCl and methylamine, CN, Cl···N (isolated molecules, molecules kept rigid in the shapes that they have in contact, zero with the same shapes far apart, ±0.004 eV)**

{"distance_angstrom": 3.14, "interaction_energy_ev": -0.170}
{"distance_angstrom": 3.34, "interaction_energy_ev": -0.236}
{"distance_angstrom": 3.54, "interaction_energy_ev": -0.251}
{"distance_angstrom": 3.74, "interaction_energy_ev": -0.241}
{"distance_angstrom": 3.94, "interaction_energy_ev": -0.221}
{"distance_angstrom": 4.24, "interaction_energy_ev": -0.186}
{"distance_angstrom": 4.54, "interaction_energy_ev": -0.154}
{"distance_angstrom": 5.04, "interaction_energy_ev": -0.111}
{"distance_angstrom": 5.54, "interaction_energy_ev": -0.081}
{"distance_angstrom": 6.54, "interaction_energy_ev": -0.043}
{"distance_angstrom": 7.54, "interaction_energy_ev": -0.024}
{"distance_angstrom": 9.54, "interaction_energy_ev": -0.008}